**Bond strengths (calculated, gas phase, 298.15 K, ±0.02 eV)**

C=C(CF)C1CC1:

| bond | radicals formed | bond dissociation enthalpy (eV) |
| --- | --- | --- |
| C-C | C=[C]C1CC1 + [CH2]F | 4.285 |
| C-F | [CH2]C(=C)C1CC1 + [F] (fluorine atom) | 4.305 |
| C-C | C=[C]CF + [CH]1CC1 | 4.755 |
| C-H | [CH]=C(CF)C1CC1 + [H] (hydrogen atom) | 4.872 |
| C-H | C=C([CH]F)C1CC1 + [H] (hydrogen atom) | 3.742 |
| C-H | C=C(CF)[C]1CC1 + [H] (hydrogen atom) | 4.183 |
| C-H | C=C(CF)C1[CH]C1 + [H] (hydrogen atom) | 4.723 |

C=C(COC)C1CC1:

| bond | radicals formed | bond dissociation enthalpy (eV) |
| --- | --- | --- |
| C-C | C=[C]C1CC1 + [CH2]OC | 4.069 |
| C-O | [CH2]C(=C)C1CC1 + C[O] (methoxy radical) | 3.142 |
| C-O | C=C(C[O])C1CC1 + [CH3] (methyl radical) | 3.629 |
| C-C | C=[C]COC + [CH]1CC1 | 4.741 |
| C-H | [CH]=C(COC)C1CC1 + [H] (hydrogen atom) | 4.838 |
| C-H | C=C([CH]OC)C1CC1 + [H] (hydrogen atom) | 3.588 |
| C-H | [CH2]OCC(=C)C1CC1 + [H] (hydrogen atom) | 4.171 |
| C-H | C=C(COC)[C]1CC1 + [H] (hydrogen atom) | 4.168 |
| C-H | C=C(COC)C1[CH]C1 + [H] (hydrogen atom) | 4.698 |

C=C(Cl)C1CC1:

| bond | radicals formed | bond dissociation enthalpy (eV) |
| --- | --- | --- |
| C-Cl | C=[C]C1CC1 + [Cl] (chlorine atom) | 4.021 |
| C-C | C=[C]Cl + [CH]1CC1 | 4.756 |
| C-H | [CH]=C(Cl)C1CC1 + [H] (hydrogen atom) | 4.861 |
| C-H | C=C(Cl)[C]1CC1 + [H] (hydrogen atom) | 4.194 |
| C-H | C=C(Cl)C1[CH]C1 + [H] (hydrogen atom) | 4.720 |

C=C(SC)C1CC1:

| bond | radicals formed | bond dissociation enthalpy (eV) |
| --- | --- | --- |
| C-S | C=[C]C1CC1 + C[S] | 3.563 |
| C-S | C=C([S])C1CC1 + [CH3] (methyl radical) | 2.952 |
| C-C | C=[C]SC + [CH]1CC1 | 4.501 |
| C-H | [CH]=C(SC)C1CC1 + [H] (hydrogen atom) | 4.820 |
| C-H | [CH2]SC(=C)C1CC1 + [H] (hydrogen atom) | 4.072 |
| C-H | C=C(SC)[C]1CC1 + [H] (hydrogen atom) | 4.223 |
| C-H | C=C(SC)C1[CH]C1 + [H] (hydrogen atom) | 4.687 |

C=CC(=CCN)C1CC1:

| bond | radicals formed | bond dissociation enthalpy (eV) |
| --- | --- | --- |
| C-C | [CH]=C (vinyl radical) + NCC=[C]C1CC1 | 4.785 |
| C-C | [CH]=C(C=C)C1CC1 + [CH2]N | 4.040 |
| C-N | [CH2]C=C(C=C)C1CC1 + [NH2] (amino radical) | 2.794 |
| C-C | C=C[C]=CCN + [CH]1CC1 | 4.316 |
| C-H | [CH]=CC(=CCN)C1CC1 + [H] (hydrogen atom) | 4.834 |
| C-H | C=[C]C(=CCN)C1CC1 + [H] (hydrogen atom) | 4.319 |
| C-H | C=CC(=[C]CN)C1CC1 + [H] (hydrogen atom) | 4.706 |
| C-H | C=CC(=C[CH]N)C1CC1 + [H] (hydrogen atom) | 3.126 |
| N-H | C=CC(=CC[NH])C1CC1 + [H] (hydrogen atom) | 4.348 |
| C-H | C=CC(=CCN)[C]1CC1 + [H] (hydrogen atom) | 4.158 |
| C-H | C=CC(=CCN)C1[CH]C1 + [H] (hydrogen atom) | 4.686 |

C=CCC(=CO)C1CC1:

| bond | radicals formed | bond dissociation enthalpy (eV) |
| --- | --- | --- |
| C-C | [CH]=C (vinyl radical) + [CH2]C(=CO)C1CC1 | 3.722 |
| C-C | [CH2]C=C (allyl radical) + OC=[C]C1CC1 | 3.684 |
| C-O | [CH]=C(CC=C)C1CC1 + [OH] (hydroxyl radical) | 4.791 |
| C-C | C=CC[C]=CO + [CH]1CC1 | 4.822 |
| C-H | [CH]=CCC(=CO)C1CC1 + [H] (hydrogen atom) | 4.835 |
| C-H | C=[C]CC(=CO)C1CC1 + [H] (hydrogen atom) | 4.689 |
| C-H | C=C[CH]C(=CO)C1CC1 + [H] (hydrogen atom) | 3.366 |
| C-H | C=CCC(=[C]O)C1CC1 + [H] (hydrogen atom) | 4.819 |
| O-H | C=CCC(=C[O])C1CC1 + [H] (hydrogen atom) | 3.458 |
| C-H | C=CCC(=CO)[C]1CC1 + [H] (hydrogen atom) | 4.075 |
| C-H | C=CCC(=CO)C1[CH]C1 + [H] (hydrogen atom) | 4.673 |